Conformers (computed, isolated molecules, atoms numbered as in the SMILES, hydrogens last, machine-learned potential, ±0.1 kcal/mol)

C=C(C)CCCc1cccs1

conformer,shape,relative energy (kcal/mol)
1,C1-C2-C4-C5 -122°; C2-C4-C5-C6 60°; C4-C5-C6-C7 61°; C5-C6-C7-C8 -114°,0.00
2,C1-C2-C4-C5 -119°; C2-C4-C5-C6 63°; C4-C5-C6-C7 66°; C5-C6-C7-C8 64°,0.68
3,C1-C2-C4-C5 1°; C2-C4-C5-C6 180°; C4-C5-C6-C7 61°; C5-C6-C7-C8 -117°,0.71
4,C1-C2-C4-C5 -120°; C2-C4-C5-C6 60°; C4-C5-C6-C7 -178°; C5-C6-C7-C8 -96°,0.81
5,C1-C2-C4-C5 16°; C2-C4-C5-C6 67°; C4-C5-C6-C7 56°; C5-C6-C7-C8 -110°,0.90

C=CCCCC1CC1

conformer,shape,relative energy (kcal/mol)
1,C1-C2-C3-C4 -120°; C2-C3-C4-C5 65°; C3-C4-C5-C6 179°; C4-C5-C6-C7 154°,0.00
2,C1-C2-C3-C4 118°; C2-C3-C4-C5 179°; C3-C4-C5-C6 -180°; C4-C5-C6-C7 -154°,0.03
3,C1-C2-C3-C4 117°; C2-C3-C4-C5 180°; C3-C4-C5-C6 179°; C4-C5-C6-C7 85°,0.03
4,C1-C2-C3-C4 120°; C2-C3-C4-C5 -63°; C3-C4-C5-C6 -63°; C4-C5-C6-C7 -77°,0.22
5,C1-C2-C3-C4 0°; C2-C3-C4-C5 179°; C3-C4-C5-C6 -179°; C4-C5-C6-C7 -84°,0.25

C=CCCCC=O

conformer,shape,relative energy (kcal/mol)
1,C1-C2-C3-C4 -118°; C2-C3-C4-C5 63°; C3-C4-C5-C6 70°; C4-C5-C6-O7 6°,0.00
2,C1-C2-C3-C4 -119°; C2-C3-C4-C5 65°; C3-C4-C5-C6 180°; C4-C5-C6-O7 1°,0.22
3,C1-C2-C3-C4 -117°; C2-C3-C4-C5 -179°; C3-C4-C5-C6 72°; C4-C5-C6-O7 6°,0.41
4,C1-C2-C3-C4 -116°; C2-C3-C4-C5 -177°; C3-C4-C5-C6 -72°; C4-C5-C6-O7 -4°,0.54
5,C1-C2-C3-C4 -118°; C2-C3-C4-C5 -180°; C3-C4-C5-C6 179°; C4-C5-C6-O7 -1°,0.59

C=CCCCCC(C)C

conformer,shape,relative energy (kcal/mol)
1,C1-C2-C3-C4 -117°; C2-C3-C4-C5 -179°; C3-C4-C5-C6 180°; C4-C5-C6-C7 175°; C5-C6-C7-C8 -174°,0.00
2,C1-C2-C3-C4 -120°; C2-C3-C4-C5 65°; C3-C4-C5-C6 178°; C4-C5-C6-C7 176°; C5-C6-C7-C8 62°,0.05
3,C1-C2-C3-C4 -118°; C2-C3-C4-C5 -179°; C3-C4-C5-C6 175°; C4-C5-C6-C7 59°; C5-C6-C7-C8 -180°,0.27
4,C1-C2-C3-C4 -121°; C2-C3-C4-C5 60°; C3-C4-C5-C6 63°; C4-C5-C6-C7 180°; C5-C6-C7-C8 -63°,0.36
5,C1-C2-C3-C4 -118°; C2-C3-C4-C5 -174°; C3-C4-C5-C6 -59°; C4-C5-C6-C7 -56°; C5-C6-C7-C8 -58°,0.45

C=CCCCC[C@H]1CO1

conformer,shape,relative energy (kcal/mol)
1,C1-C2-C3-C4 -123°; C2-C3-C4-C5 59°; C3-C4-C5-C6 61°; C4-C5-C6-C7 58°; C5-C6-C7-C8 -153°,0.00
2,C1-C2-C3-C4 119°; C2-C3-C4-C5 -66°; C3-C4-C5-C6 179°; C4-C5-C6-C7 178°; C5-C6-C7-C8 -145°,0.05
3,C1-C2-C3-C4 -122°; C2-C3-C4-C5 58°; C3-C4-C5-C6 59°; C4-C5-C6-C7 174°; C5-C6-C7-C8 -144°,0.20
4,C1-C2-C3-C4 -121°; C2-C3-C4-C5 59°; C3-C4-C5-C6 60°; C4-C5-C6-C7 176°; C5-C6-C7-C8 92°,0.27
5,C1-C2-C3-C4 120°; C2-C3-C4-C5 -65°; C3-C4-C5-C6 180°; C4-C5-C6-C7 179°; C5-C6-C7-C8 93°,0.35

C=CCCCCCC(C)=O

conformer,shape,relative energy (kcal/mol)
1,C1-C2-C3-C4 -119°; C2-C3-C4-C5 65°; C3-C4-C5-C6 178°; C4-C5-C6-C7 -180°; C5-C6-C7-C8 71°,0.00
2,C1-C2-C3-C4 121°; C2-C3-C4-C5 -60°; C3-C4-C5-C6 -61°; C4-C5-C6-C7 -175°; C5-C6-C7-C8 180°,0.26
3,C1-C2-C3-C4 126°; C2-C3-C4-C5 -58°; C3-C4-C5-C6 -61°; C4-C5-C6-C7 -174°; C5-C6-C7-C8 -60°,0.42
4,C1-C2-C3-C4 -112°; C2-C3-C4-C5 178°; C3-C4-C5-C6 -67°; C4-C5-C6-C7 -61°; C5-C6-C7-C8 87°,0.54
5,C1-C2-C3-C4 -114°; C2-C3-C4-C5 -63°; C3-C4-C5-C6 -177°; C4-C5-C6-C7 179°; C5-C6-C7-C8 -72°,0.55